**Reaction enthalpies from bond strengths, computed (isolated molecules, 298.15 K, bond dissociation enthalpies in kJ/mol, from a machine-learned potential, ±2 kJ/mol)**

NCc1c[nH]c(C(F)(F)F)n1 + N (ammonia) -> Nc1c[nH]c(C(F)(F)F)n1 + CN (methylamine); broken C-C in NCc1c[nH]c(C(F)(F)F)n1 430, N-H in N (ammonia) 449; formed C-N in Nc1c[nH]c(C(F)(F)F)n1 458, C-H in CN (methylamine) 388; ΔH 879 - 846 = 33 kJ/mol